**Reaction energies (calculated, gas phase, 298.15 K, from a machine-learned potential, ±0.5 kcal/mol)**

reaction	ΔH (kcal/mol)	ΔG (kcal/mol)
FCC1C=N1 + chlorine, ClCl ⇌ FCC1(Cl)C=N1 + hydrogen chloride, Cl	-30.2	-29.4
O=Cc1cnns1 + hydrogen, [H][H] ⇌ OCc1cnns1	-17.1	-8.7
N#CCC=CCl + bromine, BrBr ⇌ N#CCC(Br)C(Cl)Br	-23.4	-11.9
CSC1CC(S)C(=O)O1 + chlorine, ClCl ⇌ O=C1OC(SCCl)CC1S + hydrogen chloride, Cl	-25.8	-24.9
CN(C)C1COOC1 + chlorine, ClCl ⇌ CN(C)C1(Cl)COOC1 + hydrogen chloride, Cl	-34.1	-33.4
O=[N+]([O-])c1cscc1F + 3 hydrogen, [H][H] ⇌ Nc1cscc1F + 2 water, O	-113.9	-110.8
CN(C)CC=N + methane, C ⇌ C=N + CCN(C)C	8.4	6.5